## Enthalpies of isomers of C10H14O2, computed (isolated molecules, 298.15 K, ±0.2 kcal/mol)

isomer,ΔH relative to the lowest isomer listed (kcal/mol)
O=C1[C@@H](C2CC2)CC[C@H]1[C@H]1CO1,0.3
O=C1[C@@H](C2CC2)CC[C@H]1[C@@H]1CO1,0.2
O=C1[C@H](C2CC2)CC[C@H]1[C@@H]1CO1,0.0
O=C1[C@H](C2CC2)CC[C@H]1[C@H]1CO1,0.0